# Computed electron affinities of radicals (isolated molecules, 298.15 K, from a machine-learned potential, ±2 kJ/mol)

radical                            anion                               electron affinity (kJ/mol)
[NH]C(=O)CSCC(=O)O                 [NH-]C(=O)CSCC(=O)O                 367
NC(=O)[CH]SCC(=O)O                 NC(=O)[CH-]SCC(=O)O                 246
NC(=O)CS[CH]C(=O)O                 NC(=O)CS[CH-]C(=O)O                 250
N#Cc1cc(C[O])ccn1                  N#Cc1cc(C[O-])ccn1                  275
O=C([N]C1CNC2CCC2C1)C1CCCCCCC1     O=C([N-]C1CNC2CCC2C1)C1CCCCCCC1     275
O=C(NC1C[N]C2CCC2C1)C1CCCCCCC1     O=C(NC1C[N-]C2CCC2C1)C1CCCCCCC1     142
O=C(NC1CNC2CCC2C1)[C]1CCCCCCC1     O=C(NC1CNC2CCC2C1)[C-]1CCCCCCC1     111
FC(F)c1cc([N]Cc2ccnnc2)cc2ncnnc12  FC(F)c1cc([N-]Cc2ccnnc2)cc2ncnnc12  342
[CH2]C(=O)C1(NN)CC1                [CH2-]C(=O)C1(NN)CC1                203
CC(=O)C1([N]N)CC1                  CC(=O)C1([N-]N)CC1                  63
CC(=O)C1(N[NH])CC1                 CC(=O)C1(N[NH-])CC1                 45
[O]c1nc2ccc(C=O)cc2[nH]1           O=Cc1ccc2nc([O-])[nH]c2c1           317
O=Cc1ccc2c(c1)[N]C(O)=N2           O=Cc1ccc2nc(O)[n-]c2c1              339
[CH2]C(=O)C(O)C(=O)OCc1ccccc1      [CH2-]C(=O)C(O)C(=O)OCc1ccccc1      255
CC(=O)[C](O)C(=O)OCc1ccccc1        CC(=O)[C-](O)C(=O)OCc1ccccc1        220
CC(=O)C([O])C(=O)OCc1ccccc1        CC(=O)C([O-])C(=O)OCc1ccccc1        265
[CH2]C(=O)OC1CC(C=O)CO1            [CH2-]C(=O)OC1CC(C=O)CO1            209
CC(=O)OC1C[C](C=O)CO1              CC(=O)OC1C[C-](C=O)CO1              200